Conformers (computed, gas phase, atoms numbered as in the SMILES, hydrogens last, ±0.004 eV)

CC#Cc1ccnc(S)n1

| conformer | shape | energy above the lowest (eV) |
| --- | --- | --- |
| 1 | N7-C8-S9-H16 -180° | 0.000 |
| 2 | N7-C8-S9-H16 0° | 0.002 |

16
CC#Cc1ccnc(S)n1 conformer 1, 0.000 eV
C 2.917 -1.639 1.631
C 1.768 -0.969 1.034
C 0.820 -0.426 0.522
C -0.308 0.240 -0.055
C -0.986 1.235 0.647
C -2.064 1.823 0.008
N -2.457 1.472 -1.217
C -1.736 0.508 -1.793
S -2.278 0.065 -3.402
N -0.681 -0.132 -1.288
H 2.914 -1.519 2.713
H 3.843 -1.221 1.242
H 2.899 -2.702 1.401
H -0.678 1.527 1.638
H -2.639 2.604 0.488
H -1.333 -0.867 -3.567

16
CC#Cc1ccnc(S)n1 conformer 2, 0.002 eV
C -1.799 -1.267 3.163
C -1.121 -0.763 1.976
C -0.557 -0.365 0.986
C 0.105 0.132 -0.181
C 0.216 1.504 -0.410
C 0.875 1.891 -1.563
N 1.387 1.018 -2.433
C 1.219 -0.267 -2.114
S 1.854 -1.485 -3.206
N 0.610 -0.765 -1.038
H -1.729 -0.553 3.981
H -1.355 -2.207 3.484
H -2.852 -1.443 2.951
H -0.194 2.221 0.284
H 1.003 2.938 -1.808
H 2.339 -0.589 -4.072

N#Cc1ccc([C@@H]2CC[C@H](CCl)C2)cc1

| conformer | shape | energy above the lowest (eV) |
| --- | --- | --- |
| 1 | C5-C6-C7-C8 58°; C9-C10-C11-Cl12 -57° | 0.000 |
| 2 | C5-C6-C7-C8 63°; C9-C10-C11-Cl12 179° | 0.032 |
| 3 | C5-C6-C7-C8 60°; C9-C10-C11-Cl12 64° | 0.036 |
| 4 | C5-C6-C7-C8 -124°; C9-C10-C11-Cl12 64° | 0.040 |
| 5 | C5-C6-C7-C8 55°; C9-C10-C11-Cl12 -59° | 0.043 |

COC(=O)c1ccc(NC(C)=O)[nH]1

| conformer | shape | energy above the lowest (eV) |
| --- | --- | --- |
| 1 | C1-O2-C3-O4 0°; O2-C3-C5-C6 0°; C7-C8-N9-C10 179°; C8-N9-C10-C11 -178°; hydrogen bond N13-H···O12 2.06 Å | 0.000 |
| 2 | C1-O2-C3-O4 0°; O2-C3-C5-C6 -180°; C7-C8-N9-C10 179°; C8-N9-C10-C11 -179°; hydrogen bond N13-H···O12 2.04 Å | 0.020 |
| 3 | C1-O2-C3-O4 0°; O2-C3-C5-C6 0°; C7-C8-N9-C10 1°; C8-N9-C10-C11 178° | 0.188 |

CC(C)CCCCCC(N)=O

| conformer | shape | energy above the lowest (eV) |
| --- | --- | --- |
| 1 | C1-C2-C4-C5 174°; C2-C4-C5-C6 -174°; C4-C5-C6-C7 -180°; C5-C6-C7-C8 -178°; C6-C7-C8-C9 68° | 0.000 |
| 2 | C1-C2-C4-C5 -175°; C2-C4-C5-C6 176°; C4-C5-C6-C7 180°; C5-C6-C7-C8 -178°; C6-C7-C8-C9 68° | 0.001 |
| 3 | C1-C2-C4-C5 -175°; C2-C4-C5-C6 176°; C4-C5-C6-C7 66°; C5-C6-C7-C8 64°; C6-C7-C8-C9 -83° | 0.007 |
| 4 | C1-C2-C4-C5 175°; C2-C4-C5-C6 -171°; C4-C5-C6-C7 -65°; C5-C6-C7-C8 -178°; C6-C7-C8-C9 -69° | 0.022 |
| 5 | C1-C2-C4-C5 -62°; C2-C4-C5-C6 -172°; C4-C5-C6-C7 -64°; C5-C6-C7-C8 -174°; C6-C7-C8-C9 69° | 0.023 |

CC#C[C@@H](C=O)/C=C/CF

| conformer | shape | energy above the lowest (eV) |
| --- | --- | --- |
| 1 | C3-C4-C5-O6 -139°; C3-C4-C7-C8 -5°; C7-C8-C9-F10 123° | 0.000 |
| 2 | C3-C4-C5-O6 136°; C3-C4-C7-C8 3°; C7-C8-C9-F10 -2° | 0.027 |
| 3 | C3-C4-C5-O6 128°; C3-C4-C7-C8 119°; C7-C8-C9-F10 120° | 0.045 |
| 4 | C3-C4-C5-O6 -123°; C3-C4-C7-C8 127°; C7-C8-C9-F10 -124° | 0.059 |
| 5 | C3-C4-C5-O6 -135°; C3-C4-C7-C8 -148°; C7-C8-C9-F10 0° | 0.062 |

19
CC#C[C@@H](C=O)/C=C/CF conformer 1, 0.000 eV
C 3.219 0.102 1.371
C 1.783 0.298 1.203
C 0.593 0.449 1.078
C -0.832 0.699 0.890
C -1.046 2.162 0.499
O -1.940 2.838 0.935
C -1.462 -0.136 -0.198
C -0.804 -0.959 -1.012
C -1.487 -1.763 -2.061
F -0.930 -1.483 -3.305
H 3.641 -0.408 0.507
H 3.424 -0.497 2.256
H 3.725 1.059 1.482
H -1.379 0.545 1.822
H -0.330 2.547 -0.247
H -2.534 -0.006 -0.307
H 0.267 -1.084 -0.911
H -1.357 -2.832 -1.891
H -2.550 -1.531 -2.111

19
CC#C[C@@H](C=O)/C=C/CF conformer 2, 0.027 eV
C -2.298 -0.082 -2.643
C -1.222 -0.447 -1.726
C -0.341 -0.750 -0.961
C 0.770 -1.100 -0.077
C 2.059 -1.130 -0.898
O 3.101 -0.652 -0.535
C 0.906 -0.240 1.147
C 0.065 0.735 1.473
C 0.200 1.580 2.692
F 1.276 1.191 3.465
H -2.078 -0.434 -3.649
H -3.241 -0.525 -2.327
H -2.422 0.998 -2.680
H 0.629 -2.143 0.241
H 1.967 -1.648 -1.868
H 1.759 -0.452 1.776
H -0.784 0.961 0.837
H 0.348 2.627 2.422
H -0.696 1.508 3.312

19
CC#C[C@@H](C=O)/C=C/CF conformer 3, 0.045 eV
C 1.332 0.553 3.546
C 0.540 0.514 2.322
C -0.113 0.461 1.309
C -0.885 0.455 0.062
C -1.343 1.886 -0.211
O -1.170 2.458 -1.254
C -0.108 -0.112 -1.089
C -0.481 -1.196 -1.764
C 0.287 -1.723 -2.924
F 0.706 -3.025 -2.663
H 2.151 -0.161 3.492
H 1.752 1.544 3.702
H 0.718 0.302 4.409
H -1.796 -0.134 0.216
H -1.850 2.372 0.640
H 0.794 0.421 -1.364
H -1.380 -1.734 -1.487
H -0.326 -1.764 -3.824
H 1.171 -1.118 -3.116

19
CC#C[C@@H](C=O)/C=C/CF conformer 4, 0.059 eV
C -1.398 -2.410 -2.677
C -0.708 -1.784 -1.554
C -0.154 -1.272 -0.612
C 0.575 -0.639 0.488
C 2.068 -0.870 0.269
O 2.782 -1.403 1.075
C 0.311 0.844 0.536
C -0.106 1.482 1.627
C -0.392 2.943 1.646
F 0.372 3.560 2.629
H -1.956 -1.670 -3.246
H -0.687 -2.891 -3.345
H -2.096 -3.166 -2.321
H 0.315 -1.096 1.442
H 2.455 -0.506 -0.698
H 0.476 1.391 -0.386
H -0.273 0.941 2.551
H -0.148 3.405 0.690
H -1.437 3.140 1.886

CC#C[C@@H](C=O)/C=C\CF

| conformer | shape | energy above the lowest (eV) |
| --- | --- | --- |
| 1 | C3-C4-C5-O6 -141°; C3-C4-C7-C8 163°; C7-C8-C9-F10 -140° | 0.000 |
| 2 | C3-C4-C5-O6 134°; C3-C4-C7-C8 65°; C7-C8-C9-F10 137° | 0.034 |
| 3 | C3-C4-C5-O6 -130°; C3-C4-C7-C8 159°; C7-C8-C9-F10 151° | 0.043 |
| 4 | C3-C4-C5-O6 129°; C3-C4-C7-C8 119°; C7-C8-C9-F10 2° | 0.059 |
| 5 | C3-C4-C5-O6 128°; C3-C4-C7-C8 116°; C7-C8-C9-F10 2° | 0.059 |

19
CC#C[C@@H](C=O)/C=C\CF conformer 1, 0.000 eV
C -0.781 3.894 -0.604
C -0.432 2.517 -0.271
C -0.122 1.381 -0.006
C 0.198 0.000 0.345
C -0.506 -0.392 1.641
O 0.012 -1.077 2.485
C -0.243 -0.977 -0.727
C 0.202 -2.231 -0.826
C 1.194 -2.884 0.074
F 2.050 -3.667 -0.692
H -1.584 3.921 -1.337
H -1.109 4.433 0.282
H 0.079 4.415 -1.021
H 1.267 -0.108 0.530
H -1.544 -0.032 1.741
H -0.993 -0.620 -1.419
H -0.185 -2.863 -1.616
H 1.796 -2.169 0.630
H 0.700 -3.543 0.789

19
CC#C[C@@H](C=O)/C=C\CF conformer 2, 0.034 eV
C 1.884 -1.142 -2.439
C 1.330 -0.706 -1.161
C 0.865 -0.347 -0.107
C 0.329 0.109 1.178
C 1.498 0.493 2.081
O 1.541 1.499 2.736
C -0.683 1.223 1.055
C -1.872 1.096 0.469
C -2.378 -0.145 -0.181
F -3.707 -0.346 0.178
H 1.787 -2.220 -2.553
H 2.939 -0.885 -2.505
H 1.365 -0.662 -3.266
H -0.135 -0.755 1.673
H 2.321 -0.241 2.094
H -0.385 2.170 1.483
H -2.535 1.950 0.420
H -2.348 -0.060 -1.268
H -1.816 -1.030 0.114

19
CC#C[C@@H](C=O)/C=C\CF conformer 3, 0.043 eV
C -1.606 -3.009 2.093
C -0.934 -1.897 1.428
C -0.392 -0.962 0.893
C 0.312 0.130 0.225
C 1.769 -0.266 0.003
O 2.697 0.437 0.308
C -0.287 0.442 -1.134
C -0.130 1.602 -1.772
C 0.613 2.789 -1.249
F 1.125 3.506 -2.321
H -1.320 -3.056 3.142
H -1.340 -3.955 1.625
H -2.686 -2.893 2.038
H 0.317 1.016 0.860
H 1.915 -1.242 -0.488
H -0.857 -0.351 -1.598
H -0.588 1.741 -2.743
H -0.055 3.458 -0.704
H 1.446 2.511 -0.607

19
CC#C[C@@H](C=O)/C=C\CF conformer 4, 0.059 eV
C -1.716 3.290 -0.667
C -1.075 2.079 -0.167
C -0.531 1.076 0.226
C 0.077 -0.156 0.739
C -0.486 -0.405 2.135
O -0.971 -1.446 2.492
C -0.186 -1.323 -0.171
C 0.697 -2.080 -0.820
C 2.186 -2.028 -0.858
F 2.733 -1.051 -0.040
H -2.760 3.329 -0.362
H -1.678 3.320 -1.755
H -1.215 4.177 -0.285
H 1.147 0.010 0.867
H -0.421 0.464 2.812
H -1.234 -1.561 -0.296
H 0.303 -2.882 -1.437
H 2.529 -1.828 -1.874
H 2.600 -2.985 -0.539